# Computed tautomers (gas phase, 298.15 K, machine-learned potential, ±2 kJ/mol)

| tautomer A | tautomer B | ΔH (A to B) (kJ/mol) | ΔG (A to B) (kJ/mol) |
| --- | --- | --- | --- |
| S=c1ccc(-c2ccccc2)c[nH]1 | Sc1ccc(-c2ccccc2)cn1 | -7 | -9 |
| S=c1ccc(C2CC2)c[nH]1 | Sc1ccc(C2CC2)cn1 | -7 | -9 |
| S=c1ccc(Cc2ccccc2)c[nH]1 | Sc1ccc(Cc2ccccc2)cn1 | -5 | -6 |
| S=C1C=CC(Cl)=NC1 | Sc1ccc(Cl)nc1 | -98 | -98 |
| C1=CC(C2CC2)=CNC1=Cc1ccccc1 | c1ccc(Cc2ccc(C3CC3)cn2)cc1 | -76 | -75 |
| BrC1=CC(=Cc2ccccc2)NC=C1 | Brc1ccnc(Cc2ccccc2)c1 | -71 | -71 |
| C#Cc1cc(C(=C)O)ccn1 | C#Cc1cc(C(C)=O)ccn1 | -46 | -47 |
| C#Cc1cc(=N)cc[nH]1 | C#Cc1cc(N)ccn1 | -64 | -63 |
| C#Cc1cc(=NC(=C)O)cc[nH]1 | C#Cc1cc(NC(C)=O)ccn1 | -141 | -144 |
| C#Cc1cc(=NC(C)=O)cc[nH]1 | C#Cc1cc(NC(C)=O)ccn1 | -68 | -68 |
| C#Cc1cc(NC(=C)O)ccn1 | C#Cc1cc(NC(C)=O)ccn1 | -99 | -101 |
| C#CC1=NC=CC(=O)C1 | C#Cc1cc(O)ccn1 | -77 | -73 |
| C#Cc1cc(=O)cc[nH]1 | C#Cc1cc(O)ccn1 | -12 | -11 |
| C#CC1=CC(=CC)NC=C1 | C#Cc1ccnc(CC)c1 | -85 | -83 |